Computed reaction enthalpies from bond strengths (isolated molecules, 298.15 K, bond dissociation enthalpies in kcal/mol, ±0.6 kcal/mol)

NC(=O)COc1cccc(Br)c1 + methane, C → Cc1cccc(OCC(N)=O)c1 + hydrogen bromide, Br: ΔH -4.0 kcal/mol
  broken: C-Br in NC(=O)COc1cccc(Br)c1 81.8, C-H in methane, C 104.7
  formed: C-C in Cc1cccc(OCC(N)=O)c1 103.3, Br-H in hydrogen bromide, Br 87.2

NC(=O)COc1cccc(C(N)=O)c1 + hydrogen, [H][H] → ammonia, N + NC(=O)COc1cccc(C=O)c1: ΔH 4.1 kcal/mol
  broken: N-C in NC(=O)COc1cccc(C(N)=O)c1 98.6, H-H in hydrogen, [H][H] 104.1
  formed: N-H in ammonia, N 107.2, C-H in NC(=O)COc1cccc(C=O)c1 91.4